# Calculated tautomeric equilibria (isolated molecules, 298.15 K, from a machine-learned potential, ±0.5 kcal/mol)

tautomer A               tautomer B               ΔH (A to B) (kcal/mol)  ΔG (A to B) (kcal/mol)  B at equilibrium (%)
COC(=N)C(O)OCO           COC(N)C(=O)OCO           -11.3                   -11.0                   >99
COC(N)=C(O)OCO           COC(N)C(=O)OCO           -26.7                   -26.5                   >99
COC(=N)C(O)OCS           COC(N)C(=O)OCS           -10.5                   -10.4                   >99
COC(N)=C(O)OCS           COC(N)C(=O)OCS           -25.8                   -25.7                   >99
COC(N)=C(O)OCS(C)(=O)=O  COC(N)C(=O)OCS(C)(=O)=O  -24.4                   -23.8                   >99
COC(=N)C(O)OCS(C)(=O)=O  COC(N)C(=O)OCS(C)(=O)=O  -6.2                    -6.8                    >99
COC(N)=C(O)OCc1ccccc1    COC(N)C(=O)OCc1ccccc1    -25.3                   -24.7                   >99
COC(=N)C(O)OCc1ccccc1    COC(N)C(=O)OCc1ccccc1    -11.1                   -10.9                   >99